Computed electron affinities of radicals (isolated molecules, 298.15 K, machine-learned potential, ±2 kJ/mol):

radical	anion	electron affinity (kJ/mol)
[NH]CCOC(=O)C(N)[N+](=O)[O-]	[NH-]CCOC(=O)C(N)[N+](=O)[O-]	126.9
CCc1cccc(C(=O)[CH]N(C)C)c1	CCc1cccc(C(=O)[CH-]N(C)C)c1	132.3
C=CCCOC(=O)[CH]OC	C=CCCOC(=O)[CH-]OC	134.3
C=CCC[C](C=C)C(N)=O	C=CCC[C-](C=C)C(N)=O	167.1
[CH2]C(=O)Nc1ncc(OC)cn1	[CH2-]C(=O)Nc1ncc(OC)cn1	180.7
[NH]CC(=O)C=CC(=O)O	[NH-]CC(=O)C=CC(=O)O	197.4
CS(=O)(=O)[CH]C1CCC1	CS(=O)(=O)[CH-]C1CCC1	198.1
[CH2]C(=O)c1cncc(C(C)(C)C)n1	[CH2-]C(=O)c1cncc(C(C)(C)C)n1	217.0
[CH2]S(=O)(=O)CC1CCC1	[CH2-]S(=O)(=O)CC1CCC1	217.3
O=CCOC(=O)[CH]CO	O=CCOC(=O)[CH-]CO	230.9
O=C[CH]OC(=O)CCO	O=C[CH-]OC(=O)CCO	240.2
[O]CCC(=O)OCC=O	O=CCOC(=O)CC[O-]	241.5
COc1cnc([N]C(C)=O)nc1	COc1cnc([N-]C(C)=O)nc1	263.1
Cc1ccc(CC(O)C([O])CN)cc1	Cc1ccc(CC(O)C([O-])CN)cc1	268.2
Cc1ccc(CC([O])C(O)CN)cc1	Cc1ccc(CC([O-])C(O)CN)cc1	270.0
C=CCCC(C=C)C([NH])=O	C=CCCC(C=C)C([NH-])=O	296.4
C#Cc1cc(Cl)nc(C([O])=O)n1	C#Cc1cc(Cl)nc(C(=O)[O-])n1	364.5
NCC(=O)C=CC([O])=O	NCC(=O)C=CC(=O)[O-]	378.8
[C]#Cc1cc(Cl)nc(C(=O)O)n1	[C-]#Cc1cc(Cl)nc(C(=O)O)n1	429.1